Calculated reaction thermochemistry (gas phase, 298.15 K, from a machine-learned potential, ±0.03 eV)

reaction	type	ΔH (eV)	Gibbs energy of reaction (eV)
CC(=O)Oc1cccc(C(=O)CS)c1 + [H][H] -> CC(=O)Oc1cccc(C(O)CS)c1	hydrogenation of the C=O bond	-0.671	-0.299
CC(=O)Oc1cccc(C(=O)CS)c1 + O -> CC(=O)O + O=C(CS)c1cccc(O)c1	hydrolysis of the C(=O)-O bond	-0.101	-0.174
CC(=O)Oc1cccc(C(=O)CS)c1 + NO -> CC(=O)Oc1cccc(C(CS)=NO)c1 + O	oxime formation	-0.458	-0.391
CC(=O)Oc1cccc(C(=O)CS)c1 + ClCl -> O=C(CCl)Oc1cccc(C(=O)CS)c1 + Cl	chlorination of a saturated carbon	-0.972	-0.942
CC(=O)Oc1cccc(C(=O)CS)c1 + O[N+](=O)[O-] -> CC(=O)Oc1cccc(C(=O)CS)c1[N+](=O)[O-] + O	nitration of the aromatic ring with nitric acid	-0.934	-0.857
CC(=O)Oc1cccc(C(=O)CS)c1 + O -> CC(=O)Oc1cccc(C(O)(O)CS)c1	hydration of the carbonyl group	-0.319	0.192
CC(=O)Oc1cccc(C(=O)CS)c1 + O[N+](=O)[O-] -> CC(=O)Oc1ccc([N+](=O)[O-])c(C(=O)CS)c1 + O	nitration of the aromatic ring with nitric acid	-1.081	-1.017
CC(=O)Oc1cccc(C(=O)CS)c1 + ClCl -> CC(=O)Oc1cccc(C(=O)C(S)Cl)c1 + Cl	chlorination of a saturated carbon	-1.107	-1.075
C[Si](C)(C)C1=CC1c1ccc(N)cc1 + Cl -> C[Si](C)(C)C1(Cl)CC1c1ccc(N)cc1	addition of hydrogen chloride to the C=C bond	-1.342	-0.844
C[Si](C)(C)C1=CC1c1ccc(N)cc1 + ClCl -> C[Si](C)(C)C1=CC1(Cl)c1ccc(N)cc1 + Cl	chlorination of a saturated carbon	-1.441	-1.410
C[Si](C)(C)C1=CC1c1ccc(N)cc1 + Cl -> C[Si](C)(C)C1C(Cl)C1c1ccc(N)cc1	addition of hydrogen chloride to the C=C bond	-1.350	-0.851
C[Si](C)(C)C1=CC1c1ccc(N)cc1 + O -> C[Si](C)(C)C1(O)CC1c1ccc(N)cc1	addition of water to the C=C bond	-1.070	-0.538
C[Si](C)(C)C1=CC1c1ccc(N)cc1 + [H][H] -> C[Si](C)(C)C1CC1c1ccc(N)cc1	hydrogenation of the C=C bond	-1.999	-1.598
C[Si](C)(C)C1=CC1c1ccc(N)cc1 + Br -> C[Si](C)(C)C1C(Br)C1c1ccc(N)cc1	addition of hydrogen bromide to the C=C bond	-1.427	-0.923
C[Si](C)(C)C1=CC1c1ccc(N)cc1 + Br -> C[Si](C)(C)C1(Br)CC1c1ccc(N)cc1	addition of hydrogen bromide to the C=C bond	-1.453	-0.948
C[Si](C)(C)C1=CC1c1ccc(N)cc1 + O[N+](=O)[O-] -> C[Si](C)(C)C1=CC1c1ccc(N)c([N+](=O)[O-])c1 + O	nitration of the aromatic ring with nitric acid	-1.454	-1.359
NC(CCl)C[N+](=O)[O-] + O -> NC(CO)C[N+](=O)[O-] + Cl	exchange of chlorine for hydroxyl	0.193	0.216
NC(CCl)C[N+](=O)[O-] + C -> CC(N)C[N+](=O)[O-] + CCl	exchange of groups with methane	0.186	0.140
NC(CCl)C[N+](=O)[O-] -> C=C(N)C[N+](=O)[O-] + Cl	loss of hydrogen chloride	0.384	-0.068
NC(CCl)C[N+](=O)[O-] + ClCl -> NC(Cl)(CCl)C[N+](=O)[O-] + Cl	chlorination of a saturated carbon	-1.379	-1.327
NC(CCl)C[N+](=O)[O-] + 3 [H][H] -> NCC(N)CCl + 2 O	reduction of the nitro group with hydrogen	-4.527	-4.368
NC(CCl)C[N+](=O)[O-] + ClCl -> NC(CCl)C(Cl)[N+](=O)[O-] + Cl	chlorination of a saturated carbon	-1.111	-1.071
NC(CCl)C[N+](=O)[O-] + C -> CC(N)CCl + C[N+](=O)[O-]	exchange of groups with methane	0.137	0.024
N#CC1CCOC1 + C -> C#N + CC1CCOC1	exchange of groups with methane	0.369	0.343
N#CC1CCOC1 + O -> NC(=O)C1CCOC1	addition of water to the C≡N bond	-0.824	-0.328
N#CC1CCOC1 + ClCl -> N#CC1COCC1Cl + Cl	chlorination of a saturated carbon	-1.206	-1.189
N#CC1CCOC1 + ClCl -> N#CC1(Cl)CCOC1 + Cl	chlorination of a saturated carbon	-1.096	-1.070
O=C(Nc1cnccn1)C1CCCSC1 + ClCl -> O=C(Nc1cnccn1)C1CCCSC1Cl + Cl	chlorination of a saturated carbon	-1.249	-1.197
O=C(Nc1cnccn1)C1CCCSC1 + ClCl -> O=C(Nc1cnccn1)C1CSCCC1Cl + Cl	chlorination of a saturated carbon	-1.361	-1.321
O=C(Nc1cnccn1)C1CCCSC1 + ClCl -> O=C(Nc1cnc(Cl)cn1)C1CCCSC1 + Cl	chlorination of the aromatic ring	-1.277	-1.246
O=C(Nc1cnccn1)C1CCCSC1 + OO -> O=C(Nc1cnccn1)C1CCCS(=O)C1 + O	oxidation of the sulfur atom with hydrogen peroxide	-2.303	-2.236
O=C(Nc1cnccn1)C1CCCSC1 + C -> CC1CCCSC1 + O=CNc1cnccn1	exchange of groups with methane	0.353	0.250
O=C(Nc1cnccn1)C1CCCSC1 + O[N+](=O)[O-] -> O=C(Nc1cncc([N+](=O)[O-])n1)C1CCCSC1 + O	nitration of the aromatic ring with nitric acid	-1.158	-1.072
O=C(Nc1cnccn1)C1CCCSC1 + O[N+](=O)[O-] -> O=C(Nc1cnc([N+](=O)[O-])cn1)C1CCCSC1 + O	nitration of the aromatic ring with nitric acid	-1.166	-1.098
O=C(Nc1cnccn1)C1CCCSC1 + O -> Nc1cnccn1 + O=C(O)C1CCCSC1	hydrolysis of the C(=O)-N bond	0.057	-0.021
CSc1ccnc(C)n1 + O[N+](=O)[O-] -> CSc1nc(C)ncc1[N+](=O)[O-] + O	nitration of the aromatic ring with nitric acid	-1.114	-1.030
CSc1ccnc(C)n1 + OO -> Cc1nccc(S(C)=O)n1 + O	oxidation of the sulfur atom with hydrogen peroxide	-2.040	-1.977
CSc1ccnc(C)n1 + O[N+](=O)[O-] -> CSc1cc([N+](=O)[O-])nc(C)n1 + O	nitration of the aromatic ring with nitric acid	-1.184	-1.125
CSc1ccnc(C)n1 + ClCl -> CSc1cc(Cl)nc(C)n1 + Cl	chlorination of the aromatic ring	-1.338	-1.316
CSc1ccnc(C)n1 + ClCl -> CSc1nc(C)ncc1Cl + Cl	chlorination of the aromatic ring	-1.206	-1.177
CSc1ccnc(C)n1 + ClCl -> CSc1ccnc(CCl)n1 + Cl	chlorination of a saturated carbon	-1.103	-1.057
CSc1ccnc(C)n1 + ClCl -> Cc1nccc(SCCl)n1 + Cl	chlorination of a saturated carbon	-1.111	-1.077
CCc1nnc(B(O)OC#N)nc1OC(F)(F)F + ClCl -> N#COB(O)c1nnc(CCCl)c(OC(F)(F)F)n1 + Cl	chlorination of a saturated carbon	-1.183	-1.134
CCc1nnc(B(O)OC#N)nc1OC(F)(F)F + ClCl -> CC(Cl)c1nnc(B(O)OC#N)nc1OC(F)(F)F + Cl	chlorination of a saturated carbon	-1.134	-1.088
CCc1nnc(B(O)OC#N)nc1OC(F)(F)F + O -> CCc1nnc(B(O)OC(N)=O)nc1OC(F)(F)F	addition of water to the C≡N bond	-1.762	-1.270
CCc1nnc(B(O)OC#N)nc1OC(F)(F)F + C -> CC + Cc1nnc(B(O)OC#N)nc1OC(F)(F)F	exchange of groups with methane	0.106	0.060
CCC1CNC(C(C)=O)C1 + CO -> CCC1CNC(C(C)(O)OC)C1	addition of methanol to the carbonyl group	-0.387	0.219
CCC1CNC(C(C)=O)C1 + O -> CCC1CNC(C(C)(O)O)C1	hydration of the carbonyl group	-0.367	0.189
CCC1CNC(C(C)=O)C1 + NO -> CCC1CNC(C(C)=NO)C1 + O	oxime formation	-0.449	-0.373
CCC1CNC(C(C)=O)C1 + C#N -> CCC1CNC(C(C)(O)C#N)C1	addition of hydrogen cyanide to the carbonyl group	-0.641	-0.088
CCC1CNC(C(C)=O)C1 + CN -> CCC1CNC(C(C)=NC)C1 + O	imine formation with methylamine	-0.035	0.036
CCC1CNC(C(C)=O)C1 + ClCl -> CCC1CNC(Cl)(C(C)=O)C1 + Cl	chlorination of a saturated carbon	-1.510	-1.472
CCC1CNC(C(C)=O)C1 + C -> CC + CC(=O)C1CC(C)CN1	exchange of groups with methane	0.110	0.074
CCC1CNC(C(C)=O)C1 + [H][H] -> CCC1CNC(C(C)O)C1	hydrogenation of the C=O bond	-0.689	-0.267
C=CCOC(=O)CO[N+](=O)[O-] + Cl -> O=C(CO[N+](=O)[O-])OCCCCl	addition of hydrogen chloride to the C=C bond	-0.704	-0.223
C=CCOC(=O)CO[N+](=O)[O-] + O -> C=CCOC(=O)CO + O[N+](=O)[O-]	hydrolysis of the nitrate	0.092	0.013
C=CCOC(=O)CO[N+](=O)[O-] + O -> CC(O)COC(=O)CO[N+](=O)[O-]	addition of water to the C=C bond	-0.609	-0.117
C=CCOC(=O)CO[N+](=O)[O-] + [H][H] -> CCCOC(=O)CO[N+](=O)[O-]	hydrogenation of the C=C bond	-1.387	-1.009
C=CCOC(=O)CO[N+](=O)[O-] + O -> O=C(CO[N+](=O)[O-])OCCCO	addition of water to the C=C bond	-0.525	0.010
C=CCOC(=O)CO[N+](=O)[O-] + C=CC=C -> O=C(CO[N+](=O)[O-])OCC1CC=CCC1	Diels-Alder reaction with 1,3-butadiene	-1.787	-1.119
C=CCOC(=O)CO[N+](=O)[O-] + O -> C=CCO + O=C(O)CO[N+](=O)[O-]	hydrolysis of the C(=O)-O bond	0.197	0.129
C=CCOC(=O)CO[N+](=O)[O-] + C -> C=CCOC=O + CCO[N+](=O)[O-]	exchange of groups with methane	0.216	0.110
COC(CN)=NCc1ccc(OC)cc1 + [H][H] -> COc1ccc(CNC(CN)OC)cc1	hydrogenation of the C=N bond	-0.628	-0.265
COC(CN)=NCc1ccc(OC)cc1 + ClCl -> COC(=NCc1ccc(OC)cc1)C(N)Cl + Cl	chlorination of a saturated carbon	-1.404	-1.376
COC(CN)=NCc1ccc(OC)cc1 + O[N+](=O)[O-] -> COC(CN)=NCc1ccc(OC)c([N+](=O)[O-])c1 + O	nitration of the aromatic ring with nitric acid	-1.028	-0.982
COC(CN)=NCc1ccc(OC)cc1 + C -> CN + COC(C)=NCc1ccc(OC)cc1	exchange of groups with methane	0.169	0.046
COC(CN)=NCc1ccc(OC)cc1 + C -> CCN + COC=NCc1ccc(OC)cc1	exchange of groups with methane	0.285	0.158
COC(CN)=NCc1ccc(OC)cc1 + ClCl -> COC(CN)=NCc1ccc(OC)cc1Cl + Cl	chlorination of the aromatic ring	-1.237	-1.202
COC(CN)=NCc1ccc(OC)cc1 + O[N+](=O)[O-] -> COC(CN)=NCc1ccc(OC)cc1[N+](=O)[O-] + O	nitration of the aromatic ring with nitric acid	-1.217	-1.147
COC(CN)=NCc1ccc(OC)cc1 + ClCl -> COC(CN)=NCc1ccc(OC)c(Cl)c1 + Cl	chlorination of the aromatic ring	-1.156	-1.146